Computed bond dissociation enthalpy by substituent (isolated molecules, 298.15 K, from a machine-learned potential, ±2 kJ/mol):

substituent      molecule                            product                            bond dissociation enthalpy (kJ/mol)
dimethylamino    C#Cc1ccnc(N(C)C)c1                  C#Cc1[c]c(N(C)C)ncc1 + [H]         470
cyclopropyl      C#Cc1ccnc(C2CC2)c1                  C#Cc1[c]c(C2CC2)ncc1 + [H]         471
phenyl           C#Cc1ccnc(-c2ccccc2)c1              C#Cc1[c]c(-c2ccccc2)ncc1 + [H]     472
tert-butyl       C#Cc1ccnc(C(C)(C)C)c1               C#Cc1[c]c(C(C)(C)C)ncc1 + [H]      473
ethyl            C#Cc1ccnc(CC)c1                     C#Cc1[c]c(CC)ncc1 + [H]            477
isopropyl        C#Cc1ccnc(C(C)C)c1                  C#Cc1[c]c(C(C)C)ncc1 + [H]         477
vinyl            C#Cc1ccnc(C=C)c1                    C#Cc1[c]c(C=C)ncc1 + [H]           477
benzyl           C#Cc1ccnc(Cc2ccccc2)c1              C#Cc1[c]c(Cc2ccccc2)ncc1 + [H]     478
amino            C#Cc1ccnc(N)c1                      C#Cc1[c]c(N)ncc1 + [H]             478
aminomethyl      C#Cc1ccnc(CN)c1                     C#Cc1[c]c(CN)ncc1 + [H]            478
H                C#Cc1ccncc1 ((4-pyridyl)acetylene)  C#Cc1[c]cncc1 + [H]                479
hydroxymethyl    C#Cc1ccnc(CO)c1                     C#Cc1[c]c(CO)ncc1 + [H]            479
methylthio       C#Cc1ccnc(SC)c1                     C#Cc1[c]c(SC)ncc1 + [H]            480
mercapto         C#Cc1ccnc(S)c1                      C#Cc1[c]c(S)ncc1 + [H]             480
ethynyl          C#Cc1ccnc(C#C)c1                    C#Cc1[c]c(C#C)ncc1 + [H]           482
acetamido        C#Cc1ccnc(NC(C)=O)c1                C#Cc1[c]c(NC(C)=O)ncc1 + [H]       482
bromo            C#Cc1ccnc(Br)c1                     C#Cc1[c]c(Br)ncc1 + [H]            483
chloro           C#Cc1ccnc(Cl)c1                     C#Cc1[c]c(Cl)ncc1 + [H]            484
trifluoromethyl  C#Cc1ccnc(C(F)(F)F)c1               C#Cc1[c]c(C(F)(F)F)ncc1 + [H]      484
acetoxy          C#Cc1ccnc(OC(C)=O)c1                C#Cc1[c]c(OC(C)=O)ncc1 + [H]       484
cyano            C#Cc1ccnc(C#N)c1                    C#Cc1[c]c(C#N)ncc1 + [H]           485
methoxy          C#Cc1ccnc(OC)c1                     C#Cc1[c]c(OC)ncc1 + [H]            485
methoxycarbonyl  C#Cc1ccnc(C(=O)OC)c1                C#Cc1[c]c(C(=O)OC)ncc1 + [H]       486
hydroxy          C#Cc1ccnc(O)c1                      C#Cc1[c]c(O)ncc1 + [H]             486
acetyl           C#Cc1ccnc(C(C)=O)c1                 C#Cc1[c]c(C(C)=O)ncc1 + [H]        487
fluoro           C#Cc1ccnc(F)c1                      C#Cc1[c]c(F)ncc1 + [H]             487
formyl           C#Cc1ccnc(C=O)c1                    C#Cc1[c]c(C=O)ncc1 + [H]           487
nitro            C#Cc1ccnc([N+](=O)[O-])c1           C#Cc1[c]c([N+](=O)[O-])ncc1 + [H]  488
carbamoyl        C#Cc1ccnc(C(N)=O)c1                 C#Cc1[c]c(C(N)=O)ncc1 + [H]        489
methylsulfonyl   C#Cc1ccnc(S(C)(=O)=O)c1             C#Cc1[c]c(S(C)(=O)=O)ncc1 + [H]    490
carboxy          C#Cc1ccnc(C(=O)O)c1                 C#Cc1[c]c(C(=O)O)ncc1 + [H]        490

substituent      molecule            product                     bond dissociation enthalpy (kJ/mol)
tert-butyl       CC(C)(C)C(CCCO)N=O  CC(C)(C)[CH]N=O + [CH2]CCO  247
mercapto         O=NC(S)CCCO         O=N[CH]S + [CH2]CCO         248
allyl            C=CCC(CCCO)N=O      C=CC[CH]N=O + [CH2]CCO      250
H                O=NCCCCO            [CH2]N=O + [CH2]CCO         253
2-oxopropyl      CC(=O)CC(CCCO)N=O   CC(=O)C[CH]N=O + [CH2]CCO   258
carbamoyl        NC(=O)C(CCCO)N=O    NC(=O)[CH]N=O + [CH2]CCO    258
trifluoromethyl  O=NC(CCCO)C(F)(F)F  O=N[CH]C(F)(F)F + [CH2]CCO  265
hydroxy          O=NC(O)CCCO         O=N[CH]O + [CH2]CCO         272

substituent      molecule                          product                                 bond dissociation enthalpy (kJ/mol)
cyclopropyl      FC(F)(F)CNc1cccc(C2CC2)c1         [NH]CC(F)(F)F + [c]1cccc(C2CC2)c1       420
isopropyl        CC(C)c1cccc(NCC(F)(F)F)c1         CC(C)c1c[c]ccc1 + [NH]CC(F)(F)F         420
H                FC(F)(F)CNc1ccccc1                [NH]CC(F)(F)F + [c]1ccccc1              420
methyl           Cc1cccc(NCC(F)(F)F)c1             Cc1c[c]ccc1 + [NH]CC(F)(F)F             421
tert-butyl       CC(C)(C)c1cccc(NCC(F)(F)F)c1      CC(C)(C)c1c[c]ccc1 + [NH]CC(F)(F)F      421
dimethylamino    CN(C)c1cccc(NCC(F)(F)F)c1         CN(C)c1c[c]ccc1 + [NH]CC(F)(F)F         421
ethyl            CCc1cccc(NCC(F)(F)F)c1            CCc1c[c]ccc1 + [NH]CC(F)(F)F            421
methylthio       CSc1cccc(NCC(F)(F)F)c1            CSc1c[c]ccc1 + [NH]CC(F)(F)F            421
vinyl            C=Cc1cccc(NCC(F)(F)F)c1           C=Cc1c[c]ccc1 + [NH]CC(F)(F)F           421
mercapto         FC(F)(F)CNc1cccc(S)c1             [NH]CC(F)(F)F + Sc1c[c]ccc1             422
methoxy          COc1cccc(NCC(F)(F)F)c1            COc1c[c]ccc1 + [NH]CC(F)(F)F            422
ethynyl          C#Cc1cccc(NCC(F)(F)F)c1           C#Cc1c[c]ccc1 + [NH]CC(F)(F)F           422
amino            Nc1cccc(NCC(F)(F)F)c1             Nc1c[c]ccc1 + [NH]CC(F)(F)F             422
bromo            FC(F)(F)CNc1cccc(Br)c1            [NH]CC(F)(F)F + Brc1c[c]ccc1            422
chloro           FC(F)(F)CNc1cccc(Cl)c1            [NH]CC(F)(F)F + Clc1c[c]ccc1            422
phenyl           FC(F)(F)CNc1cccc(-c2ccccc2)c1     [NH]CC(F)(F)F + [c]1cccc(-c2ccccc2)c1   422
hydroxy          Oc1cccc(NCC(F)(F)F)c1             Oc1c[c]ccc1 + [NH]CC(F)(F)F             423
hydroxymethyl    OCc1cccc(NCC(F)(F)F)c1            OCc1c[c]ccc1 + [NH]CC(F)(F)F            423
fluoro           Fc1cccc(NCC(F)(F)F)c1             Fc1c[c]ccc1 + [NH]CC(F)(F)F             423
aminomethyl      NCc1cccc(NCC(F)(F)F)c1            NCc1c[c]ccc1 + [NH]CC(F)(F)F            423
carboxy          O=C(O)c1cccc(NCC(F)(F)F)c1        O=C(O)c1c[c]ccc1 + [NH]CC(F)(F)F        423
acetyl           CC(=O)c1cccc(NCC(F)(F)F)c1        CC(=O)c1c[c]ccc1 + [NH]CC(F)(F)F        423
methoxycarbonyl  COC(=O)c1cccc(NCC(F)(F)F)c1       COC(=O)c1c[c]ccc1 + [NH]CC(F)(F)F       423
trifluoromethyl  FC(F)(F)CNc1cccc(C(F)(F)F)c1      [NH]CC(F)(F)F + FC(F)(F)c1c[c]ccc1      424
acetoxy          CC(=O)Oc1cccc(NCC(F)(F)F)c1       CC(=O)Oc1c[c]ccc1 + [NH]CC(F)(F)F       424
formyl           O=Cc1cccc(NCC(F)(F)F)c1           O=Cc1c[c]ccc1 + [NH]CC(F)(F)F           424
cyano            N#Cc1cccc(NCC(F)(F)F)c1           N#Cc1c[c]ccc1 + [NH]CC(F)(F)F           424
carbamoyl        NC(=O)c1cccc(NCC(F)(F)F)c1        NC(=O)c1c[c]ccc1 + [NH]CC(F)(F)F        425
acetamido        CC(=O)Nc1cccc(NCC(F)(F)F)c1       CC(=O)Nc1c[c]ccc1 + [NH]CC(F)(F)F       425
nitro            O=[N+]([O-])c1cccc(NCC(F)(F)F)c1  O=[N+]([O-])c1c[c]ccc1 + [NH]CC(F)(F)F  426
methylsulfonyl   CS(=O)(=O)c1cccc(NCC(F)(F)F)c1    CS(=O)(=O)c1c[c]ccc1 + [NH]CC(F)(F)F    427